Bond dissociation enthalpy by substituent, calculated (gas phase, 298.15 K, ±2 kJ/mol):

substituent: molecule | product | bond dissociation enthalpy (kJ/mol)
dimethylamino: CC(=O)NCC(C)CN(C)C | CC(=O)N[CH]C(C)CN(C)C + [H] | 384.2
amino: CC(=O)NCC(C)CN | CC(=O)N[CH]C(C)CN + [H] | 384.7
formyl: CC(=O)NCC(C)CC=O | CC(=O)N[CH]C(C)CC=O + [H] | 385.6
methoxycarbonyl: COC(=O)CC(C)CNC(C)=O | COC(=O)CC(C)[CH]NC(C)=O + [H] | 385.6
methylthio: CSCC(C)CNC(C)=O | CSCC(C)[CH]NC(C)=O + [H] | 388.2
acetyl: CC(=O)CC(C)CNC(C)=O | CC(=O)CC(C)[CH]NC(C)=O + [H] | 388.6
cyclopropyl: CC(=O)NCC(C)CC1CC1 | CC(=O)N[CH]C(C)CC1CC1 + [H] | 388.7
fluoro: CC(=O)NCC(C)CF | CC(=O)N[CH]C(C)CF + [H] | 390.1
benzyl: CC(=O)NCC(C)CCc1ccccc1 | CC(=O)N[CH]C(C)CCc1ccccc1 + [H] | 390.3
methylsulfonyl: CC(=O)NCC(C)CS(C)(=O)=O | CC(=O)N[CH]C(C)CS(C)(=O)=O + [H] | 391.6
methoxy: COCC(C)CNC(C)=O | COCC(C)[CH]NC(C)=O + [H] | 392.0
chloro: CC(=O)NCC(C)CCl | CC(=O)N[CH]C(C)CCl + [H] | 394.3
bromo: CC(=O)NCC(C)CBr | CC(=O)N[CH]C(C)CBr + [H] | 395.7
ethyl: CCCC(C)CNC(C)=O | CCCC(C)[CH]NC(C)=O + [H] | 396.1
acetamido: CC(=O)NCC(C)CNC(C)=O | CC(=O)N[CH]C(C)CNC(C)=O + [H] | 396.3
ethynyl: C#CCC(C)CNC(C)=O | C#CCC(C)[CH]NC(C)=O + [H] | 396.5
tert-butyl: CC(=O)NCC(C)CC(C)(C)C | CC(=O)N[CH]C(C)CC(C)(C)C + [H] | 396.6
trifluoromethyl: CC(=O)NCC(C)CC(F)(F)F | CC(=O)N[CH]C(C)CC(F)(F)F + [H] | 397.9
aminomethyl: CC(=O)NCC(C)CCN | CC(=O)N[CH]C(C)CCN + [H] | 398.8
hydroxy: CC(=O)NCC(C)CO | CC(=O)N[CH]C(C)CO + [H] | 405.2